Computed conformers (isolated molecules, atoms numbered as in the SMILES, hydrogens last, machine-learned potential, ±0.4 kJ/mol)

CN(C)Cc1cccc(-c2ccc(F)cc2)c1

conformer: shape, energy above the lowest (kJ/mol)
- 1: C1-N2-C4-C5 -68°; N2-C4-C5-C6 131°; C8-C9-C10-C11 -142°, 0.00
- 2: C1-N2-C4-C5 -172°; N2-C4-C5-C6 52°; C8-C9-C10-C11 -39°, 0.67
- 3: C1-N2-C4-C5 -66°; N2-C4-C5-C6 -55°; C8-C9-C10-C11 -39°, 0.79
- 4: C1-N2-C4-C5 62°; N2-C4-C5-C6 -91°; C8-C9-C10-C11 -39°, 5.13
- 5: C1-N2-C4-C5 -62°; N2-C4-C5-C6 -88°; C8-C9-C10-C11 -141°, 5.56

CC(=O)C(C)(C)CC(=O)O

- 1: C1-C2-C4-C5 -20°; C2-C4-C7-C8 60°; C4-C7-C8-O9 -7°; C7-C8-O10-H22 178°, 0.00
- 2: C1-C2-C4-C5 -162°; C2-C4-C7-C8 -60°; C4-C7-C8-O9 24°; C7-C8-O10-H22 -178°, 5.92
- 3: C1-C2-C4-C5 -69°; C2-C4-C7-C8 -75°; C4-C7-C8-O9 -104°; C7-C8-O10-H22 -3°; hydrogen bond O10-H···O3 1.85 Å, 6.78
- 4: C1-C2-C4-C5 47°; C2-C4-C7-C8 174°; C4-C7-C8-O9 77°; C7-C8-O10-H22 180°, 8.97
- 5: C1-C2-C4-C5 -72°; C2-C4-C7-C8 53°; C4-C7-C8-O9 -25°; C7-C8-O10-H22 178°, 9.05

O=[N+]([O-])[C@]12CCCN[C@H]1CO2

- 1: O1-N2-C4-C5 -111°, 0.00
- 2: O1-N2-C4-C5 -130°, 2.31
- 3: O1-N2-C4-C5 -169°, 7.66

C[C@H]1CC[C@]2(C)S[C@H](C(C)(C)C)[C@@H](C=O)[C@]2([N+](=O)[O-])C1

- 1: S7-C8-C9-C10 177°; C8-C13-C14-O15 -165°; C13-C16-N17-O18 9°; C1 on C2 equatorial; C6 on C5 axial; S7 on C5 equatorial; C13 on C16 axial; N17 on C16 equatorial, 0.00
- 2: S7-C8-C9-C10 -60°; C8-C13-C14-O15 -17°; C13-C16-N17-O18 22°; C1 on C2 equatorial; C6 on C5 axial; S7 on C5 equatorial; C13 on C16 axial; N17 on C16 equatorial, 13.87

CC#CCC(=O)/C=C/B(O)O

- 1: C3-C4-C5-O6 -129°; C4-C5-C7-C8 -179°; C7-C8-B9-O10 3°; C8-B9-O10-H19 -179°; C8-B9-O11-H20 0°, 0.00
- 2: C3-C4-C5-O6 -114°; C4-C5-C7-C8 2°; C7-C8-B9-O10 -178°; C8-B9-O10-H19 0°; C8-B9-O11-H20 180°, 1.73
- 3: C3-C4-C5-O6 -115°; C4-C5-C7-C8 2°; C7-C8-B9-O10 180°; C8-B9-O10-H19 -180°; C8-B9-O11-H20 180°, 10.64
- 4: C3-C4-C5-O6 -131°; C4-C5-C7-C8 -177°; C7-C8-B9-O10 -18°; C8-B9-O10-H19 -4°; C8-B9-O11-H20 -1°, 10.66
- 5: C3-C4-C5-O6 115°; C4-C5-C7-C8 -2°; C7-C8-B9-O10 -1°; C8-B9-O10-H19 -180°; C8-B9-O11-H20 -180°, 10.71

CC#CCC(=O)/C=C\B(O)O

- 1: C3-C4-C5-O6 -130°; C4-C5-C7-C8 -178°; C7-C8-B9-O10 177°; C8-B9-O10-H19 -180°; C8-B9-O11-H20 1°; hydrogen bond O11-H···O6 1.73 Å, 0.00
- 2: C3-C4-C5-O6 -129°; C4-C5-C7-C8 -178°; C7-C8-B9-O10 176°; C8-B9-O10-H19 0°; C8-B9-O11-H20 1°; hydrogen bond O11-H···O6 1.74 Å, 14.96
- 3: C3-C4-C5-O6 136°; C4-C5-C7-C8 180°; C7-C8-B9-O10 93°; C8-B9-O10-H19 -14°; C8-B9-O11-H20 -178°, 19.57